**Isomers (calculated, gas phase, 298.15 K)**

C11H18O3 (±0.01 eV)

isomer: enthalpy above the lowest of these (eV)
C1COCO[C@@H]2CC[C@H]3OCC[C@@]32C1: 1.024
C1COCO[C@@H]2CC[C@@H]3OCC[C@]32C1: 0.837
C1COCO[C@@H]2CC[C@@H]3OCC[C@@]32C1: 0.107
C1COCO[C@@H]2CC[C@H]3OCC[C@]32C1: 0.000

C8H14N2O3 (±0.01 eV)

CO/C(CC(C)=O)=N\CNC(C)=O: 0.263
CO/C(CC(C)=O)=N/CNC(C)=O: 0.000

C7H9ClO3 (±0.02 eV)

ClCOCOCc1ccco1: 2.249
O=C(/C=C(\O)[C@@H]1CO1)CCCl: 2.091
COC(=O)C/C=C/C(=O)CCl: 1.316
CC(=O)OC/C=C/C(=O)CCl: 1.212
C=C(C)CC(=O)OC(=O)CCl: 0.982
C=CCC(=O)OC(=O)CCCl: 0.951
CC(=O)C/C(O)=C/C(=O)CCl: 0.934
CC(=O)CCC(=O)/C=C(\O)Cl: 0.805
COC(=O)[C@@H]1CC[C@@H](Cl)C1=O: 0.655
CC(=O)O[C@@H]1CC[C@@H](Cl)C1=O: 0.553
O=C(O)[C@@H]1CC[C@@H](CCl)C1=O: 0.094
O=C(O)[C@@H]1CCC(=O)[C@@H](Cl)C1: 0.000

C7H11F4N3O2 (±0.011 eV)

NN[C@@H]1C[C@@H](C(F)(F)F)C[C@@H](F)[C@H]1[N+](=O)[O-]: 0.138
NN[C@@H]1C[C@@H](C(F)(F)F)C[C@H](F)[C@@H]1[N+](=O)[O-]: 0.083
NN[C@@H]1C[C@@H](C(F)(F)F)C[C@H](F)[C@H]1[N+](=O)[O-]: 0.077
NN[C@@H]1C[C@@H](C(F)(F)F)C[C@@H](F)[C@@H]1[N+](=O)[O-]: 0.000